Tautomers (calculated, isolated molecules, 298.15 K, from a machine-learned potential, ±0.6 kcal/mol):

tautomer A	tautomer B	ΔH (A to B) (kcal/mol)	ΔG (A to B) (kcal/mol)	B at equilibrium (%)
CC(C)(C)C1CC(O)CCC1C(=O)O	CC(C)(C)C1CC(O)CCC1=C(O)O	26.2	25.5	<1
C=CC(OC(=O)COC(C)=O)C(F)F	C=CC(OC(=O)COC(=C)O)C(F)F	28.1	28.5	<1
C=CC(OC(=O)COC(C)=O)C(F)F	C=CC(OC(O)=COC(=C)O)C(F)F	53.1	53.3	<1
C=CC(OC(=O)COC(C)=O)C(F)F	C=CC(OC(O)=COC(C)=O)C(F)F	25.9	26.4	<1
O=C(O)c1ccc(S)s1	OC(O)=C1C=CC(=S)S1	23.2	23.6	<1
O=C(O)c1ccc(S)s1	O=C(O)C1=CCC(=S)S1	11.3	11.7	<1
O=C(O)c1ccc(S)s1	O=C(O)C1C=CC(=S)S1	10.5	11.1	<1
CN(C)CC=CCC(N)=O	CN(C)CC=CC=C(N)O	20.6	19.4	<1
CN(C)CC=CCC(N)=O	CN(C)CC=CCC(=N)O	15.2	15.4	<1
NC(=O)c1ccc(C(=O)O)cc1	N=C(O)c1ccc(C(=O)O)cc1	11.3	11.6	<1
CC(C)(C1NCCC1C(N)=O)C(F)(F)F	CC(C)(C1NCCC1=C(N)O)C(F)(F)F	23.9	23.8	<1
CC(C)(C1NCCC1C(N)=O)C(F)(F)F	CC(C)(C1NCCC1C(=N)O)C(F)(F)F	12.6	12.4	<1